Conformers (calculated, isolated molecules, atoms numbered as in the SMILES, hydrogens last, from a machine-learned potential, ±0.4 kJ/mol)

O=Cc1cc2ccc(CO)cc2o1:

conformer: shape | ΔE (kJ/mol)
1: O1-C2-C3-C4 -1°; C7-C8-C9-O10 -51°; C8-C9-O10-H20 -57° | 0.0
2: O1-C2-C3-C4 0°; C7-C8-C9-O10 -179°; C8-C9-O10-H20 -180° | 1.7
3: O1-C2-C3-C4 -180°; C7-C8-C9-O10 -179°; C8-C9-O10-H20 180° | 3.8
4: O1-C2-C3-C4 0°; C7-C8-C9-O10 -35°; C8-C9-O10-H20 174° | 4.3

O=C1C[C@H](O)CCN1S:

1: C3-C4-O5-H13 60°; C7-N8-S9-H18 162° | 0.0
2: C3-C4-O5-H13 67°; C7-N8-S9-H18 -92° | 8.6
3: C3-C4-O5-H13 169°; C7-N8-S9-H18 -98° | 9.5
4: C3-C4-O5-H13 -65°; C7-N8-S9-H18 -90° | 13.7

C/C=C/N(C)CC(F)(F)F:

1: C2-C3-N4-C5 6°; C3-N4-C6-C7 -77°; N4-C6-C7-F8 -61° | 0.0
2: C2-C3-N4-C5 -157°; C3-N4-C6-C7 -87°; N4-C6-C7-F8 -63° | 7.5
3: C2-C3-N4-C5 -141°; C3-N4-C6-C7 167°; N4-C6-C7-F8 -167° | 10.0

Nc1ccc(CN(C=O)CC(F)(F)F)cc1:

1: H17-N1-C2-C3 -26°; C4-C5-C6-N7 66°; C5-C6-N7-C8 -116°; C6-N7-C8-O9 176°; C6-N7-C10-C11 81° | 0.0
2: H17-N1-C2-C3 27°; C4-C5-C6-N7 -59°; C5-C6-N7-C8 116°; C6-N7-C8-O9 -175°; C6-N7-C10-C11 -81° | 0.0
3: H17-N1-C2-C3 -157°; C4-C5-C6-N7 -120°; C5-C6-N7-C8 -114°; C6-N7-C8-O9 175°; C6-N7-C10-C11 81° | 0.1
4: H17-N1-C2-C3 -157°; C4-C5-C6-N7 -70°; C5-C6-N7-C8 108°; C6-N7-C8-O9 4°; C6-N7-C10-C11 -85° | 0.8
5: H17-N1-C2-C3 -158°; C4-C5-C6-N7 65°; C5-C6-N7-C8 -109°; C6-N7-C8-O9 -3°; C6-N7-C10-C11 86° | 1.4

CC(C)CNS(=O)(=O)CF:

1: C1-C2-C4-N5 -62°; C2-C4-N5-S6 156°; C4-N5-S6-O7 -47°; N5-S6-C9-F10 55° | 0.0
2: C1-C2-C4-N5 175°; C2-C4-N5-S6 129°; C4-N5-S6-O7 -168°; N5-S6-C9-F10 -55° | 1.5
3: C1-C2-C4-N5 60°; C2-C4-N5-S6 127°; C4-N5-S6-O7 -169°; N5-S6-C9-F10 -55° | 2.4
4: C1-C2-C4-N5 -176°; C2-C4-N5-S6 83°; C4-N5-S6-O7 3°; N5-S6-C9-F10 61° | 2.5
5: C1-C2-C4-N5 -175°; C2-C4-N5-S6 -163°; C4-N5-S6-O7 -150°; N5-S6-C9-F10 -59° | 3.0

CC(=O)NC[C@H](N)O:

1: C1-C2-N4-C5 173°; C2-N4-C5-C6 78°; N4-C5-C6-N7 49°; C5-C6-N7-H16 177°; C5-C6-O8-H18 28°; hydrogen bond O8-H···O3 1.87 Å | 0.0
2: C1-C2-N4-C5 -177°; C2-N4-C5-C6 -83°; N4-C5-C6-N7 177°; C5-C6-N7-H16 176°; C5-C6-O8-H18 21°; hydrogen bond O8-H···O3 1.93 Å | 2.6
3: C1-C2-N4-C5 -179°; C2-N4-C5-C6 -104°; N4-C5-C6-N7 58°; C5-C6-N7-H16 -39°; C5-C6-O8-H18 162° | 6.9
4: C1-C2-N4-C5 177°; C2-N4-C5-C6 -89°; N4-C5-C6-N7 56°; C5-C6-N7-H16 23°; C5-C6-O8-H18 103°; hydrogen bond N7-H···O3 2.17 Å | 6.9
5: C1-C2-N4-C5 170°; C2-N4-C5-C6 -97°; N4-C5-C6-N7 -64°; C5-C6-N7-H16 -70°; C5-C6-O8-H18 -64° | 9.5